Bond dissociation enthalpy by substituent, calculated (isolated molecules, 298.15 K, from a machine-learned potential, ±0.5 kcal/mol)

| substituent | molecule | product | bond dissociation enthalpy (kcal/mol) |
| --- | --- | --- | --- |
| carbamoyl | NC(=O)c1ccc(F)cc1 | NC(=O)c1[c]cc(F)cc1 + [H] | 111.1 |
| trimethylsilyl | C[Si](C)(C)c1ccc(F)cc1 | C[Si](C)(C)c1[c]cc(F)cc1 + [H] | 111.2 |
| acetyl | CC(=O)c1ccc(F)cc1 | CC(=O)c1[c]cc(F)cc1 + [H] | 112.1 |
| isopropyl | CC(C)c1ccc(F)cc1 | CC(C)c1[c]cc(F)cc1 + [H] | 112.2 |
| cyclobutyl | (4-fluorophenyl)cyclobutane, Fc1ccc(C2CCC2)cc1 | Fc1c[c]c(C2CCC2)cc1 + [H] | 112.3 |
| cyclopropyl | (4-fluorophenyl)cyclopropane, Fc1ccc(C2CC2)cc1 | Fc1c[c]c(C2CC2)cc1 + [H] | 112.3 |
| 2-thienyl | 2-(4-fluorophenyl)thiophene, Fc1ccc(-c2cccs2)cc1 | Fc1c[c]c(-c2cccs2)cc1 + [H] | 113.0 |
| propargyl | C#CCc1ccc(F)cc1 | C#CCc1[c]cc(F)cc1 + [H] | 113.2 |
| acetamido | CC(=O)Nc1ccc(F)cc1 | CC(=O)Nc1[c]cc(F)cc1 + [H] | 113.2 |
| cyanomethyl | N#CCc1ccc(F)cc1 | N#CCc1[c]cc(F)cc1 + [H] | 113.4 |
| diazomethyl | [N-]=[N+]=Cc1ccc(F)cc1 | [N-]=[N+]=Cc1[c]cc(F)cc1 + [H] | 113.5 |
| methoxycarbonyl | COC(=O)c1ccc(F)cc1 | COC(=O)c1[c]cc(F)cc1 + [H] | 114.0 |
| bromo | Fc1ccc(Br)cc1 | Fc1c[c]c(Br)cc1 + [H] | 114.3 |
| hydroperoxy | OOc1ccc(F)cc1 | OOc1[c]cc(F)cc1 + [H] | 114.6 |
| phosphono | O=P(O)(O)c1ccc(F)cc1 | O=P(O)(O)c1[c]cc(F)cc1 + [H] | 114.7 |
| nitroamino | O=[N+]([O-])Nc1ccc(F)cc1 | O=[N+]([O-])Nc1[c]cc(F)cc1 + [H] | 114.7 |
| dimethoxyphosphoryloxy | COP(=O)(OC)Oc1ccc(F)cc1 | COP(=O)(OC)Oc1[c]cc(F)cc1 + [H] | 115.8 |
| nitro | O=[N+]([O-])c1ccc(F)cc1 | O=[N+]([O-])c1[c]cc(F)cc1 + [H] | 115.9 |